Reaction enthalpies from bond strengths, calculated (isolated molecules, 298.15 K, bond dissociation enthalpies in kJ/mol, from a machine-learned potential, ±2 kJ/mol)

CCc1cc(C(C)=O)no1 + O -> CC(=O)c1cc(O)on1 + CC
Broken: C-C in CCc1cc(C(C)=O)no1 469.7, O-H in O 496.4
Formed: C-O in CC(=O)c1cc(O)on1 498.5, C-H in CC 422.8
ΔH = 966.1 - 921.3 = 44.8 kJ/mol

CC(O)C(O)Cl + OO -> OC(O)Cl + CC(O)O
Broken: C-C in CC(O)C(O)Cl 366.0, O-O in OO 209.5
Formed: C-O in OC(O)Cl 415.3, C-O in CC(O)O 418.7
ΔH = 575.5 - 834.0 = -258.5 kJ/mol

CCc1ccc(C(N)=O)s1 + O -> CCO + NC(=O)c1cccs1
Broken: C-C in CCc1ccc(C(N)=O)s1 449.4, O-H in O 496.4
Formed: C-O in CCO 392.7, C-H in NC(=O)c1cccs1 491.8
ΔH = 945.8 - 884.5 = 61.3 kJ/mol

CC(C)CNS(=O)(=O)CN(C)C + OO -> CN(C)CS(=O)(=O)O + CC(C)CNO
Broken: S-N in CC(C)CNS(=O)(=O)CN(C)C 276.4, O-O in OO 209.5
Formed: S-O in CN(C)CS(=O)(=O)O 338.0, N-O in CC(C)CNO 262.2
ΔH = 485.9 - 600.2 = -114.3 kJ/mol